Proton affinities (computed, gas phase, 298.15 K, ±2 kJ/mol)

COC(=O)N1CCOCC1

ion formed: atom | proton affinity (kJ/mol)
- COC(=[OH+])N1CCOCC1: O | 870.6
- COC(=O)N1CC[OH+]CC1: O | 802.4
- C[OH+]C(=O)N1CCOCC1: O | 758.3

COC1CN(Br)CCO1

- COC1C[NH+](Br)CCO1: N | 908.2
- C[OH+]C1CN(Br)CCO1: O | 832.4
- COC1CN(Br)CC[OH+]1: O | 807.2

COC1CN(C#N)CCO1

- COC1CN(C#[NH+])CCO1: N | 870.7
- COC1C[NH+](C#N)CCO1: N | 819.3
- C[OH+]C1CN(C#N)CCO1: O | 794.3
- COC1CN(C#N)CC[OH+]1: O | 783.0

COC1CN(C(=O)O)CCO1

- COC1CN(C(O)=[OH+])CCO1: O | 885.1
- COC1CN(C(=O)O)CC[OH+]1: O | 811.1

COC1CN(C(C)(C)C)CCO1

- COC1C[NH+](C(C)(C)C)CCO1: N | 993.5
- COC1CN(C(C)(C)C)CC[OH+]1: O | 843.5

COC1CN(C(F)(F)F)CCO1

- COC1C[NH+](C(F)(F)F)CCO1: N | 870.3
- C[OH+]C1CN(C(F)(F)F)CCO1: O | 819.4
- COC1CN(C(F)(F)F)CC[OH+]1: O | 797.5

COC1CN(C(N)=O)CCO1

- COC1CN(C(N)=[OH+])CCO1: O | 927.9

COC1CN(C2CC2)CCO1

- COC1C[NH+](C2CC2)CCO1: N | 967.0
- COC1CN(C2CC2)CC[OH+]1: O | 845.5

COC1CN(Cc2ccccc2)CCO1

- COC1C[NH+](Cc2ccccc2)CCO1: N | 983.0
- COC1CN(Cc2ccccc2)CC[OH+]1: O | 848.0

COC1CN(F)CCO1

- COC1C[NH+](F)CCO1: N | 858.9
- C[OH+]C1CN(F)CCO1: O | 816.7
- COC1CN(F)CC[OH+]1: O | 798.2

COC1CN(N(C)C)CCO1

- COC1CN([NH+](C)C)CCO1: N | 951.5
- COC1C[NH+](N(C)C)CCO1: N | 941.7
- COC1CN(N(C)C)CC[OH+]1: O | 836.8

COC1CN(N)CCO1

- COC1C[NH+](N)CCO1: N | 944.5
- COC1CN([NH3+])CCO1: N | 908.3
- COC1CN(N)CC[OH+]1: O | 823.3